Conformers (computed, gas phase, atoms numbered as in the SMILES, hydrogens last, from a machine-learned potential, ±0.4 kJ/mol):

C=COB(O)c1cccc2cc(S)c(F)cc12

conformer: shape | energy above the lowest (kJ/mol)
1: C1-C2-O3-B4 -178°; C2-O3-B4-O5 2°; O3-B4-O5-H21 -175°; O3-B4-C6-C7 -147°; C11-C12-S13-H26 -180° | 0.0
2: C1-C2-O3-B4 -60°; C2-O3-B4-O5 -1°; O3-B4-O5-H21 1°; O3-B4-C6-C7 -2°; C11-C12-S13-H26 180° | 1.3
3: C1-C2-O3-B4 -179°; C2-O3-B4-O5 -2°; O3-B4-O5-H21 173°; O3-B4-C6-C7 -36°; C11-C12-S13-H26 179° | 2.3
4: C1-C2-O3-B4 165°; C2-O3-B4-O5 167°; O3-B4-O5-H21 -1°; O3-B4-C6-C7 -41°; C11-C12-S13-H26 -180° | 4.1

CC[C@](O)(S)[C@@H](c1ncnc(C(N)=O)c1F)S(N)(=O)=O

1: C1-C2-C3-O4 -64°; C2-C3-O4-H26 172°; C2-C3-S5-H27 -71°; C2-C3-C6-C7 47°; C3-C6-C7-N8 44°; hydrogen bond O4-H···O19 1.90 Å | 0.0
2: C1-C2-C3-O4 56°; C2-C3-O4-H26 161°; C2-C3-S5-H27 -58°; C2-C3-C6-C7 174°; C3-C6-C7-N8 49°; hydrogen bond O4-H···N8 1.94 Å | 9.0
3: C1-C2-C3-O4 -172°; C2-C3-O4-H26 -169°; C2-C3-S5-H27 52°; C2-C3-C6-C7 157°; C3-C6-C7-N8 -130° | 17.1
4: C1-C2-C3-O4 -30°; C2-C3-O4-H26 168°; C2-C3-S5-H27 -53°; C2-C3-C6-C7 174°; C3-C6-C7-N8 44°; hydrogen bond O4-H···N8 1.89 Å | 19.1
5: C1-C2-C3-O4 174°; C2-C3-O4-H26 81°; C2-C3-S5-H27 -66°; C2-C3-C6-C7 177°; C3-C6-C7-N8 74°; hydrogen bond O4-H···O20 1.98 Å | 20.6

C#CCC[C@H](C)P(=O)(O)O

1: C2-C3-C4-C5 62°; C3-C4-C5-C6 -161°; C4-C5-P7-O8 -51°; C5-P7-O9-H20 -153°; C5-P7-O10-H21 128° | 0.0
2: C2-C3-C4-C5 -56°; C3-C4-C5-C6 -60°; C4-C5-P7-O8 -178°; C5-P7-O9-H20 -133°; C5-P7-O10-H21 148° | 0.9
3: C2-C3-C4-C5 178°; C3-C4-C5-C6 -166°; C4-C5-P7-O8 -55°; C5-P7-O9-H20 -145°; C5-P7-O10-H21 137° | 2.6
4: C2-C3-C4-C5 56°; C3-C4-C5-C6 -172°; C4-C5-P7-O8 172°; C5-P7-O9-H20 -109°; C5-P7-O10-H21 159° | 2.9
5: C2-C3-C4-C5 -176°; C3-C4-C5-C6 -65°; C4-C5-P7-O8 63°; C5-P7-O9-H20 -139°; C5-P7-O10-H21 140° | 5.1